Enthalpies of homolysis, computed (gas phase, 298.15 K, machine-learned potential, ±2 kJ/mol):

C=C(C)C(=S)Cc1ccc(N)cc1:

bond: radicals formed; enthalpy of homolysis (kJ/mol)
- C-H: C=C(C)C(=S)Cc1c[c]c(N)cc1 + [H]; 473
- C-H: C=C(C)C(=S)Cc1[c]cc(N)cc1 + [H]; 469
- C-H: [CH]=C(C)C(=S)Cc1ccc(N)cc1 + [H]; 462
- C-N: C=C(C)C(=S)Cc1cc[c]cc1 + [NH2]; 436
- C-C: C=[C]C + Nc1ccc(C[C]=S)cc1; 401
- C-H: [CH2]C(=C)C(=S)Cc1ccc(N)cc1 + [H]; 380
- N-H: C=C(C)C(=S)Cc1ccc([NH])cc1 + [H]; 378
- C-C: [CH2]C(=S)C(=C)C + Nc1cc[c]cc1; 363
- C-C: C=[C]C(=S)Cc1ccc(N)cc1 + [CH3]; 357
- C-H: C=C(C)C(=S)[CH]c1ccc(N)cc1 + [H]; 325
- C-C: C=C(C)[C]=S + [CH2]c1ccc(N)cc1; 287

CC(=O)NC1CCCCC1Br:

- N-H: CC(=O)[N]C1CCCCC1Br + [H]; 451
- C-H: CC(=O)NC1[CH]CCCC1Br + [H]; 418
- C-H: CC(=O)NC1CC[CH]CC1Br + [H]; 417
- C-H: CC(=O)NC1CCCC[C]1Br + [H]; 414
- C-H: CC(=O)NC1C[CH]CCC1Br + [H]; 414
- C-H: [CH2]C(=O)NC1CCCCC1Br + [H]; 412
- C-N: C[C]=O + [NH]C1CCCCC1Br; 408
- C-H: CC(=O)NC1CCC[CH]C1Br + [H]; 402
- C-N: CC([NH])=O + BrC1[CH]CCCC1; 394
- C-H: CC(=O)N[C]1CCCCC1Br + [H]; 382
- C-C: [CH3] + O=[C]NC1CCCCC1Br; 372
- C-Br: CC(=O)NC1[CH]CCCC1 + [Br]; 306